Heats of reaction, calculated (gas phase, 298.15 K, from a machine-learned potential, ±0.5 kcal/mol)

| reaction | heat of reaction (kcal/mol) |
| --- | --- |
| O=[N+]([O-])CF + 3 [H][H] (hydrogen) ⇌ NCF + 2 O (water) | -115.7 |
| O=[N+]([O-])CF + ClCl (chlorine) ⇌ O=[N+]([O-])C(F)Cl + Cl (hydrogen chloride) | -24.7 |
| O=C1CC(S)N1 + ClCl (chlorine) ⇌ O=C1NC(S)C1Cl + Cl (hydrogen chloride) | -25.9 |
| O=C1CC(S)N1 + ClCl (chlorine) ⇌ O=C1CC(S)(Cl)N1 + Cl (hydrogen chloride) | -28.5 |
| CS(=O)(=O)CC=CCF + ClCl (chlorine) ⇌ CS(=O)(=O)C(Cl)C=CCF + Cl (hydrogen chloride) | -24.7 |
| CS(=O)(=O)CC=CCF + Br (hydrogen bromide) ⇌ CS(=O)(=O)CCC(Br)CF | -17.1 |
| CC(C)(N)CN + ClCl (chlorine) ⇌ CC(C)(N)C(N)Cl + Cl (hydrogen chloride) | -35.4 |
| CC(C)(N)CN + ClCl (chlorine) ⇌ CC(N)(CN)CCl + Cl (hydrogen chloride) | -29.5 |
| COc1nc(SC)cs1 + ClCl (chlorine) ⇌ CSc1csc(OCCl)n1 + Cl (hydrogen chloride) | -28.5 |
| COc1nc(SC)cs1 + OO (hydrogen peroxide) ⇌ COc1nc(S(C)=O)cs1 + O (water) | -50.5 |
| OCC=CCCl + C (methane) ⇌ C=CCCl + CCO (ethanol) | 4.4 |
| OCC=CCCl + C=CC=C (1,3-butadiene) ⇌ OCC1CC=CCC1CCl | -40.4 |